Bond lengths and angles, calculated (isolated molecules, atoms numbered as in the SMILES, hydrogens last)

**CC(=O)Nc1cnc(Cl)c(S(=O)(=O)Nc2c(O)coc2B(O)O)n1**

bond	length (Å)
C1-C2	1.506
C2=O3	1.212
C2-N4	1.380
N4-C5	1.390
C5:C6	1.403
C6:N7	1.329
N7:C8	1.322
C8-Cl9	1.713
C8:C10	1.395
C10-S11	1.793
S11=O12	1.419
S11=O13	1.430
S11-N14	1.627
N14-C15	1.411
C15:C16	1.432
C16-O17	1.345
C16:C18	1.362
C18:O19	1.360
O19:C20	1.367
C20-B21	1.535
B21-O22	1.363
B21-O23	1.369
C10:N24	1.324
N24:C5	1.332
C20:C15	1.367

angle	value (degrees)
C1-C2-O3	123.0
C1-C2-N4	114.0
O3-C2-N4	123.0
C2-N4-C5	127.5
N4-C5-C6	124.7
N4-C5-N24	114.4
C6-C5-N24	120.9
C5-C6-N7	120.6
C6-N7-C8	118.5
N7-C8-Cl9	117.5
N7-C8-C10	120.8
Cl9-C8-C10	121.7
C8-C10-S11	122.1
C8-C10-N24	121.5

**CC(=O)Nc1cnc(Nc2cc(N)c(NO)c(C#N)c2)o1**

bond	length (Å)
C1-C2	1.504
C2=O3	1.210
C2-N4	1.387
N4-C5	1.378
C5:C6	1.345
C6:N7	1.393
N7:C8	1.297
C8-N9	1.359
N9-C10	1.396
C10:C11	1.391
C11:C12	1.396
C12-N13	1.385
C12:C14	1.401
C14-N15	1.426
N15-O16	1.450
C14:C17	1.394
C17-C18	1.436
C18#N19	1.158
C17:C20	1.390
C8:O21	1.348
O21:C5	1.398
C20:C10	1.396

angle	value (degrees)
C1-C2-O3	124.0
C1-C2-N4	115.9
O3-C2-N4	120.1
C2-N4-C5	125.0
N4-C5-C6	134.9
N4-C5-O21	118.1
C6-C5-O21	107.0
C5-C6-N7	110.3
C6-N7-C8	103.3
N7-C8-N9	130.2
N7-C8-O21	115.6
N9-C8-O21	114.2
C8-N9-C10	128.1
N9-C10-C11	122.6

**CC(=O)Nc1cnc(O)c(B(O)O)c1**

bond	length (Å)
C1-C2	1.510
C2=O3	1.215
C2-N4	1.369
N4-C5	1.406
C5:C6	1.393
C6:N7	1.341
N7:C8	1.316
C8-O9	1.363
C8:C10	1.401
C10-B11	1.566
B11-O12	1.356
B11-O13	1.364
C10:C14	1.388
C14:C5	1.395

angle	value (degrees)
C1-C2-O3	122.3
C1-C2-N4	114.2
O3-C2-N4	123.5
C2-N4-C5	128.0
N4-C5-C6	124.2
N4-C5-C14	117.9
C6-C5-C14	117.9
C5-C6-N7	121.9
C6-N7-C8	118.5
N7-C8-O9	116.1
N7-C8-C10	125.4
O9-C8-C10	118.4
C8-C10-B11	123.9
C8-C10-C14	115.0

**CC(=O)Nc1cnc(OC(=O)c2nc(O)co2)cc1OCN**

bond	length (Å)
C1-C2	1.509
C2=O3	1.214
C2-N4	1.371
N4-C5	1.398
C5:C6	1.388
C6:N7	1.344
N7:C8	1.304
C8-O9	1.395
O9-C10	1.352
C10=O11	1.195
C10-C12	1.479
C12:N13	1.299
N13:C14	1.367
C14-O15	1.341
C14:C16	1.358
C16:O17	1.367
C8:C18	1.390
C18:C19	1.383
C19-O20	1.353
O20-C21	1.449
C21-N22	1.411
C19:C5	1.409
O17:C12	1.342

angle	value (degrees)
C1-C2-O3	122.5
C1-C2-N4	114.0
O3-C2-N4	123.5
C2-N4-C5	127.6
N4-C5-C6	125.6
N4-C5-C19	116.3
C6-C5-C19	118.2
C5-C6-N7	122.8
C6-N7-C8	117.2
N7-C8-O9	116.4
N7-C8-C18	126.1
O9-C8-C18	117.4
C8-O9-C10	115.0
O9-C10-O11	125.6